Electron affinities of radicals (calculated, isolated molecules, 298.15 K, ±0.03 eV)

| radical | anion | electron affinity (eV) |
| --- | --- | --- |
| CC(C)C[N]c1cccc(C(F)(F)F)c1 | CC(C)C[N-]c1cccc(C(F)(F)F)c1 | 2.134 |